Interaction energies of C=C(C)/C=C/Br and Cc1ccccc1 (toluene), Br···C (calculated, gas phase, molecules kept rigid in the shapes that they have in contact, zero with the same shapes far apart, machine-learned potential, ±0.4 kJ/mol):

distance (Å): energy (kJ/mol)
3.81: -12.9
4.01: -18.9
4.21: -20.4
4.41: -19.5
4.61: -17.6
4.91: -14.3
5.21: -11.2
5.71: -7.2
6.21: -4.6
7.21: -2.0
8.21: -1.0
10.21: -0.3